Conformers (calculated, isolated molecules, atoms numbered as in the SMILES, hydrogens last, machine-learned potential, ±0.004 eV)

**OCC/C(=C/C1CCC1)C1CC1**

conformer: shape | relative energy (eV)
1: H13-O1-C2-C3 -45°; O1-C2-C3-C4 -53°; C2-C3-C4-C5 125°; C4-C5-C6-C7 139°; C3-C4-C10-C11 -61° | 0.000
2: H13-O1-C2-C3 179°; O1-C2-C3-C4 -179°; C2-C3-C4-C5 -116°; C4-C5-C6-C7 -136°; C3-C4-C10-C11 128° | 0.014
3: H13-O1-C2-C3 43°; O1-C2-C3-C4 -63°; C2-C3-C4-C5 105°; C4-C5-C6-C7 85°; C3-C4-C10-C11 -45° | 0.039
4: H13-O1-C2-C3 -62°; O1-C2-C3-C4 -176°; C2-C3-C4-C5 -116°; C4-C5-C6-C7 -67°; C3-C4-C10-C11 118° | 0.063
5: H13-O1-C2-C3 -63°; O1-C2-C3-C4 180°; C2-C3-C4-C5 115°; C4-C5-C6-C7 53°; C3-C4-C10-C11 -126° | 0.065

**OCC/C(=C\C1CCC1)C1CC1**

1: H13-O1-C2-C3 49°; O1-C2-C3-C4 -61°; C2-C3-C4-C5 97°; C4-C5-C6-C7 -121°; C3-C4-C10-C11 161° | 0.000
2: H13-O1-C2-C3 61°; O1-C2-C3-C4 180°; C2-C3-C4-C5 -81°; C4-C5-C6-C7 121°; C3-C4-C10-C11 85° | 0.087
3: H13-O1-C2-C3 47°; O1-C2-C3-C4 -60°; C2-C3-C4-C5 104°; C4-C5-C6-C7 -178°; C3-C4-C10-C11 88° | 0.093
4: H13-O1-C2-C3 -44°; O1-C2-C3-C4 -54°; C2-C3-C4-C5 113°; C4-C5-C6-C7 172°; C3-C4-C10-C11 157° | 0.100

**OCC/C(=C\CF)C1CC1**

1: H11-O1-C2-C3 -35°; O1-C2-C3-C4 -51°; C2-C3-C4-C5 108°; C4-C5-C6-F7 -68°; C3-C4-C8-C9 87° | 0.000
2: H11-O1-C2-C3 -57°; O1-C2-C3-C4 60°; C2-C3-C4-C5 -96°; C4-C5-C6-F7 -122°; C3-C4-C8-C9 -161° | 0.027
3: H11-O1-C2-C3 175°; O1-C2-C3-C4 -69°; C2-C3-C4-C5 88°; C4-C5-C6-F7 132°; C3-C4-C8-C9 -156° | 0.060
4: H11-O1-C2-C3 180°; O1-C2-C3-C4 178°; C2-C3-C4-C5 84°; C4-C5-C6-F7 -110°; C3-C4-C8-C9 88° | 0.088
5: H11-O1-C2-C3 -174°; O1-C2-C3-C4 -175°; C2-C3-C4-C5 -91°; C4-C5-C6-F7 85°; C3-C4-C8-C9 90° | 0.100

**OCC/C(=C\c1ccncc1)C1CC1**

1: H15-O1-C2-C3 57°; O1-C2-C3-C4 -60°; C2-C3-C4-C5 109°; C4-C5-C6-C7 139°; C3-C4-C12-C13 -154° | 0.000
2: H15-O1-C2-C3 62°; O1-C2-C3-C4 -67°; C2-C3-C4-C5 -101°; C4-C5-C6-C7 -58°; C3-C4-C12-C13 176° | 0.092
3: H15-O1-C2-C3 180°; O1-C2-C3-C4 177°; C2-C3-C4-C5 -124°; C4-C5-C6-C7 -47°; C3-C4-C12-C13 78° | 0.099
4: H15-O1-C2-C3 58°; O1-C2-C3-C4 62°; C2-C3-C4-C5 -111°; C4-C5-C6-C7 86°; C3-C4-C12-C13 77° | 0.101
5: H15-O1-C2-C3 -65°; O1-C2-C3-C4 -176°; C2-C3-C4-C5 124°; C4-C5-C6-C7 49°; C3-C4-C12-C13 95° | 0.115